**Computed geometry (gas phase, Å, at the energy minimum)**

Cc1ccc2c([C@H](C)Cc3ccccc3)cc(C)cc2c1, C21H22:

Rotational constants (GHz): 0.502, 0.209, 0.191

43
Cc1ccc2c([C@H](C)Cc3ccccc3)cc(C)cc2c1
H 2.4072 -4.2988 3.7254
C 0.4310 3.3534 1.6322
H -0.4999 3.6829 1.1690
C 0.7932 1.4953 -0.0270
H 0.6561 -4.4234 3.8021
C 1.3176 0.8893 -2.8164
C 0.8058 0.9649 2.3114
H 0.3575 3.5208 2.7048
H -1.7882 -0.3058 0.0539
H 0.6796 2.2507 -0.7933
C 1.1294 -0.7991 0.6391
H -4.5209 2.5345 -1.6219
H 1.4979 -3.2521 4.8178
C 0.6894 1.9071 1.3248
H 0.5487 1.6605 -2.8332
C 1.3677 -2.6941 2.7477
H 1.4358 -2.5211 -0.6458
H 1.2304 3.9839 1.2416
H -0.3361 -1.2283 -3.2370
C 1.0336 -0.3980 1.9966
H -3.4898 2.2001 -3.8484
H -0.5426 -1.7527 -1.5708
H -1.6125 0.6228 -4.1167
H 1.6344 -4.1314 1.1573
C -3.2164 1.1317 -0.6477
H 1.7290 -1.0123 -1.9784
C 1.4640 -3.0881 1.3917
C -3.1164 1.6583 -2.9905
C -1.5604 0.0531 -2.0506
C 0.9752 -0.2330 -1.8438
C -2.0572 0.7684 -3.1401
C 0.9946 0.1866 -0.3910
H 0.7213 1.2508 3.3532
C -2.1588 0.2433 -0.8026
H 1.0857 -1.0345 4.0530
C 1.3500 -2.1760 0.3743
C 1.4896 -3.7209 3.8361
H 1.4004 0.4877 -3.8268
H 2.2660 1.3574 -2.5555
C -3.6968 1.8453 -1.7413
H -3.6657 1.2654 0.3267
C 1.1593 -1.3664 3.0239
C -0.3891 -0.8778 -2.2039

Cc1ccc2c(C(F)F)cnnc2c1, C10H8F2N2:

Rotational constants (GHz): 1.123, 0.542, 0.392

22
Cc1ccc2c(C(F)F)cnnc2c1
N 2.3015 -0.2910 -0.9073
H 1.2382 -1.6033 3.6473
H 2.2093 -1.1664 1.4784
F -1.6917 2.4166 -1.9468
C 0.1579 -0.7867 1.9814
H -1.9313 -0.2627 2.1484
C -0.0651 0.2560 -0.6329
H -0.1487 -0.6062 4.0961
C -1.1917 0.2469 0.2281
N 2.2950 0.1680 -2.1223
H -0.4023 -2.2269 3.4658
H -1.0315 1.6370 -3.6532
C 1.1600 -0.2619 -0.1575
H -2.1349 0.6411 -0.1175
C -0.0403 0.7455 -1.9546
C 1.1450 0.6753 -2.6377
C -1.0701 -0.2605 1.4927
C -1.2396 1.3308 -2.6294
F -2.2616 0.4343 -2.6561
C 0.2199 -1.3362 3.3758
C 1.2513 -0.7816 1.1569
H 1.2305 1.0317 -3.6555

Cc1ccc2c(CS[C@H]3CC[C@@H]4OCC[C@@H]43)n[nH]c2n1, C15H19N3OS:

Rotational constants (GHz): 0.624, 0.177, 0.167

39
Cc1ccc2c(CS[C@H]3CC[C@@H]4OCC[C@@H]43)n[nH]c2n1
H 2.2146 -2.5495 3.0515
H -2.4077 4.5187 -3.1676
C -1.6824 -1.7200 0.5279
H 2.3757 -1.8232 -0.6948
H 1.9895 1.1392 2.1153
O 3.6041 -1.2308 2.2852
H -2.7436 -1.9027 0.6980
C 2.2516 -1.5510 2.6082
H 0.8684 -0.8805 4.1095
H 2.4498 -0.0891 4.1900
H -3.6123 3.1573 -1.2491
C -2.9847 2.3340 -1.5597
C 1.4648 -1.4670 1.2706
H -0.0760 -0.8819 -3.5270
H -3.2490 1.1973 0.2477
C 1.6859 -0.4709 3.5159
N -0.6185 -0.6755 -2.7098
H 0.4224 0.2926 0.4880
C -1.3923 0.4140 -2.4798
H -3.6380 3.6186 -4.0432
H 0.9185 -2.3854 1.0673
C 1.1553 0.5753 2.5360
C -1.4568 -1.0262 -0.7662
C -2.7919 1.2508 -0.7301
C 3.8177 -1.6824 0.9580
C -1.9605 0.2316 -1.2103
N -0.6500 -1.5502 -1.6735
H 3.9316 -2.7730 0.9414
C 0.5202 -0.2631 1.4209
H -1.1699 -2.6799 0.5108
C -2.6003 3.5936 -3.7096
C -2.3607 2.4024 -2.8312
H 2.6363 -0.1990 -0.0474
C 2.5622 -1.2560 0.2149
S -1.1539 -0.7255 1.9536
H -1.9534 3.5450 -4.5802
N -1.5596 1.4531 -3.3039
H 0.4587 1.2852 2.9802
H 4.7342 -1.2260 0.5926

Cc1ccc2c(Cl)nc(N(C)CCl)nc2c1, C11H11Cl2N3:

Rotational constants (GHz): 0.671, 0.267, 0.205

27
Cc1ccc2c(Cl)nc(N(C)CCl)nc2c1
N 1.9065 -1.3103 1.8395
C 2.9044 -0.8335 2.7160
N 0.1416 -0.7892 0.4486
H 0.3228 -2.2143 2.9076
N 1.9745 0.7241 0.7309
H 0.0687 3.1066 -1.9572
Cl 2.2933 3.0097 -0.4252
Cl 2.2104 -0.0451 4.2116
H 0.7735 -3.0008 1.3901
C -0.4075 0.0751 -0.4468
H -3.9058 -0.7252 -2.2725
H 1.8383 -3.1349 2.8061
H -2.0890 -1.2073 -0.7928
C 0.2054 1.3036 -0.7799
C 1.4326 1.5423 -0.1123
C -1.6349 -0.2632 -1.0607
H -3.3913 0.1554 -3.7141
H -4.2747 0.9936 -2.4479
C -3.5236 0.2262 -2.6344
H -2.0692 2.4720 -3.0033
H 3.5065 -0.0728 2.2417
C -2.2269 0.5810 -1.9685
H 3.5015 -1.6582 3.0855
C -0.4087 2.1700 -1.7101
C -1.5973 1.8115 -2.2881
C 1.1595 -2.4835 2.2615
C 1.2896 -0.4328 0.9747

Cc1ccc2c(NN/C=N/O)cc(S(C)(=O)=O)cc2c1, C13H15N3O3S:

Rotational constants (GHz): 0.301, 0.259, 0.157

35
Cc1ccc2c(NN/C=N/O)cc(S(C)(=O)=O)cc2c1
C 0.0773 -1.1694 1.1467
H -2.8913 1.0308 -1.9870
H 3.2375 -2.5667 0.9096
C -1.2819 -0.8005 1.2192
H -0.6157 0.2260 3.8764
C 0.1831 0.6518 -3.3508
H 2.6778 -0.5045 -0.5599
H 1.8553 -0.2800 -2.4445
C -1.2136 0.1187 -0.9946
H 0.5435 -1.6806 1.9742
H -2.9752 0.0908 0.2838
C -1.8472 0.7607 -2.0873
H 3.9822 2.1493 2.0896
N 2.7670 -1.6851 1.0315
H -1.3585 2.6712 -4.6306
H 4.1098 -1.1159 2.5418
N 2.1414 -1.2592 -0.1452
C 0.7892 -0.8851 0.0093
C 0.8278 0.0276 -2.3143
C 3.4855 -0.7413 1.7377
C 0.1523 -0.2458 -1.0992
S -2.1593 -1.1251 2.7142
O 4.1563 1.2489 2.3693
H -2.8926 1.9149 -4.1964
O -1.6242 -2.3186 3.3016
C -1.1754 1.0377 -3.2513
H -1.7853 1.1064 -5.3072
H -2.0334 1.1561 3.2895
N 3.3757 0.4993 1.4639
C -1.9294 -0.1682 0.1933
H -2.1945 0.0679 4.7008
O -3.5632 -1.0094 2.4482
C -1.8437 1.7204 -4.4085
C -1.6947 0.2319 3.7485
H 0.7176 0.8451 -4.2721

Cc1ccc2c(O)cncc2n1, C9H8N2O:

Rotational constants (GHz): 1.963, 0.759, 0.549

20
Cc1ccc2c(O)cncc2n1
O 2.9046 0.9449 -1.1258
N -1.4995 -0.4108 0.2094
H -2.0401 -0.0347 -2.3027
H 1.7239 1.1380 -3.5296
C -1.0065 0.1701 -2.0565
C 1.6054 0.6897 -1.4443
C 0.2460 -0.3145 1.8595
C -1.0954 -0.5631 1.4504
C -2.1018 -1.0192 2.4625
H -3.0644 -1.1644 1.9823
H 3.3723 1.2156 -1.9195
C -0.5849 0.0023 -0.7133
C 1.0908 0.8181 -2.7097
C 0.7588 0.2696 -0.3937
C 1.1733 0.0996 0.9477
N -0.2047 0.5615 -3.0185
H 2.1988 0.2956 1.2240
H -1.7852 -1.9557 2.9221
H -2.2058 -0.2825 3.2592
H 0.5144 -0.4602 2.8966